# Geometry of O=C(/C=C\Oc1ccccc1)CS, C10H10O2S, computed (gas phase, Å, at the energy minimum)

Rotational constants (GHz): 1.555, 0.367, 0.342

23
C10H10O2S
O 3.263 -2.913 -1.053
C 2.439 -2.148 -0.586
C 1.018 -2.302 -0.944
C -0.034 -1.597 -0.510
O 0.043 -0.636 0.442
C -0.926 0.348 0.415
C -1.434 0.839 -0.779
C -2.387 1.853 -0.738
C -2.811 2.372 0.479
C -2.275 1.879 1.665
C -1.331 0.862 1.640
C 2.889 -1.028 0.324
S 2.764 0.576 -0.519
H 0.817 -3.093 -1.651
H -1.034 -1.792 -0.881
H -1.071 0.458 -1.723
H -2.786 2.243 -1.663
H -3.548 3.162 0.504
H -2.597 2.282 2.614
H -0.906 0.460 2.548
H 3.915 -1.217 0.620
H 2.253 -0.944 1.200
H 3.739 0.337 -1.404